# Enthalpies of homolysis, computed (isolated molecules, 298.15 K, machine-learned potential, ±2 kJ/mol)

## CC(=O)OCOCOCc1cccs1

{"bond": "C-C", "radicals_formed": "methyl radical ([CH3]) + O=[C]OCOCOCc1cccs1", "enthalpy_of_homolysis_kj_per_mol": 398}
{"bond": "C-O", "radicals_formed": "acetyl radical (C[C]=O) + [O]COCOCc1cccs1", "enthalpy_of_homolysis_kj_per_mol": 412}
{"bond": "C-O", "radicals_formed": "CC([O])=O + [CH2]OCOCc1cccs1", "enthalpy_of_homolysis_kj_per_mol": 378}
{"bond": "C-O", "radicals_formed": "[CH2]OC(C)=O + [O]COCc1cccs1", "enthalpy_of_homolysis_kj_per_mol": 371}
{"bond": "C-O", "radicals_formed": "CC(=O)OC[O] + [CH2]OCc1cccs1", "enthalpy_of_homolysis_kj_per_mol": 372}
{"bond": "C-O", "radicals_formed": "[CH2]OCOC(C)=O + [O]Cc1cccs1", "enthalpy_of_homolysis_kj_per_mol": 385}
{"bond": "C-O", "radicals_formed": "CC(=O)OCOC[O] + [CH2]c1cccs1", "enthalpy_of_homolysis_kj_per_mol": 297}
{"bond": "C-C", "radicals_formed": "[CH2]OCOCOC(C)=O + [c]1cccs1", "enthalpy_of_homolysis_kj_per_mol": 448}
{"bond": "C-H", "radicals_formed": "[CH2]C(=O)OCOCOCc1cccs1 + hydrogen atom ([H])", "enthalpy_of_homolysis_kj_per_mol": 415}
{"bond": "C-H", "radicals_formed": "CC(=O)O[CH]OCOCc1cccs1 + hydrogen atom ([H])", "enthalpy_of_homolysis_kj_per_mol": 415}
{"bond": "C-H", "radicals_formed": "CC(=O)OCO[CH]OCc1cccs1 + hydrogen atom ([H])", "enthalpy_of_homolysis_kj_per_mol": 416}
{"bond": "C-H", "radicals_formed": "CC(=O)OCOCO[CH]c1cccs1 + hydrogen atom ([H])", "enthalpy_of_homolysis_kj_per_mol": 346}
{"bond": "C-H", "radicals_formed": "CC(=O)OCOCOCc1[c]ccs1 + hydrogen atom ([H])", "enthalpy_of_homolysis_kj_per_mol": 484}
{"bond": "C-H", "radicals_formed": "CC(=O)OCOCOCc1c[c]cs1 + hydrogen atom ([H])", "enthalpy_of_homolysis_kj_per_mol": 483}
{"bond": "C-H", "radicals_formed": "CC(=O)OCOCOCc1cc[c]s1 + hydrogen atom ([H])", "enthalpy_of_homolysis_kj_per_mol": 492}

## O=[N+]([O-])c1ccc(CBr)cc1

{"bond": "C-C", "radicals_formed": "O=[N+]([O-])c1cc[c]cc1 + [CH2]Br", "enthalpy_of_homolysis_kj_per_mol": 429}
{"bond": "C-Br", "radicals_formed": "[CH2]c1ccc([N+](=O)[O-])cc1 + bromine atom ([Br])", "enthalpy_of_homolysis_kj_per_mol": 239}
{"bond": "C-H", "radicals_formed": "O=[N+]([O-])c1[c]cc(CBr)cc1 + hydrogen atom ([H])", "enthalpy_of_homolysis_kj_per_mol": 484}
{"bond": "C-H", "radicals_formed": "O=[N+]([O-])c1c[c]c(CBr)cc1 + hydrogen atom ([H])", "enthalpy_of_homolysis_kj_per_mol": 477}
{"bond": "C-H", "radicals_formed": "O=[N+]([O-])c1ccc([CH]Br)cc1 + hydrogen atom ([H])", "enthalpy_of_homolysis_kj_per_mol": 365}
{"bond": "C-N", "radicals_formed": "O=[N+][O-] + BrCc1cc[c]cc1", "enthalpy_of_homolysis_kj_per_mol": 307}

## C=CCC1C=CC([Si](C)(C)C)C=C1

{"bond": "C-C", "radicals_formed": "vinyl radical ([CH]=C) + [CH2]C1C=CC([Si](C)(C)C)C=C1", "enthalpy_of_homolysis_kj_per_mol": 423}
{"bond": "C-C", "radicals_formed": "allyl radical ([CH2]C=C) + C[Si](C)(C)C1C=C[CH]C=C1", "enthalpy_of_homolysis_kj_per_mol": 205}
{"bond": "C-Si", "radicals_formed": "C=CCC1C=C[CH]C=C1 + C[Si](C)C", "enthalpy_of_homolysis_kj_per_mol": 282}
{"bond": "C-Si", "radicals_formed": "C=CCC1C=CC([Si](C)C)C=C1 + methyl radical ([CH3])", "enthalpy_of_homolysis_kj_per_mol": 387}
{"bond": "C-H", "radicals_formed": "[CH]=CCC1C=CC([Si](C)(C)C)C=C1 + hydrogen atom ([H])", "enthalpy_of_homolysis_kj_per_mol": 466}
{"bond": "C-H", "radicals_formed": "C=[C]CC1C=CC([Si](C)(C)C)C=C1 + hydrogen atom ([H])", "enthalpy_of_homolysis_kj_per_mol": 450}
{"bond": "C-H", "radicals_formed": "C=C[CH]C1C=CC([Si](C)(C)C)C=C1 + hydrogen atom ([H])", "enthalpy_of_homolysis_kj_per_mol": 359}
{"bond": "C-H", "radicals_formed": "C=CC[C]1C=CC([Si](C)(C)C)C=C1 + hydrogen atom ([H])", "enthalpy_of_homolysis_kj_per_mol": 306}
{"bond": "C-H", "radicals_formed": "C=CCC1[C]=CC([Si](C)(C)C)C=C1 + hydrogen atom ([H])", "enthalpy_of_homolysis_kj_per_mol": 459}
{"bond": "C-H", "radicals_formed": "C=CCC1C=[C]C([Si](C)(C)C)C=C1 + hydrogen atom ([H])", "enthalpy_of_homolysis_kj_per_mol": 456}
{"bond": "C-H", "radicals_formed": "C=CCC1C=C[C]([Si](C)(C)C)C=C1 + hydrogen atom ([H])", "enthalpy_of_homolysis_kj_per_mol": 320}
{"bond": "C-H", "radicals_formed": "[CH2][Si](C)(C)C1C=CC(CC=C)C=C1 + hydrogen atom ([H])", "enthalpy_of_homolysis_kj_per_mol": 423}